# Interaction energies, computed (isolated molecules, molecules kept rigid in the shapes that they have in contact, zero with the same shapes far apart, ±0.4 kJ/mol)

## C[C@@H](N)[N+](=O)[O-] and CC#N (acetonitrile), N···C

distance (Å)	interaction energy (kJ/mol)
2.71	-20
2.91	-33
3.11	-36
3.31	-34
3.51	-31
3.81	-25
4.11	-19
4.61	-13
5.11	-9
6.11	-5
7.11	-3
9.11	-1

## S=CC1CC1 and c1ccoc1 (furan), S···C

distance (Å)	interaction energy (kJ/mol)
3.49	-10
3.69	-15
3.89	-16
4.09	-15
4.29	-14
4.59	-11
4.89	-9
5.39	-6
5.89	-4
6.89	-2
7.89	-1
9.89	0

## SC[SiH2]Br and C#C (acetylene), S···C

distance (Å)	interaction energy (kJ/mol)
3.28	-7
3.48	-12
3.68	-13
3.88	-12
4.08	-11
4.38	-9
4.68	-7
5.18	-4
5.68	-3
6.68	-1
7.68	0
9.68	0